Electron affinities of radicals, calculated (isolated molecules, 298.15 K, ±0.5 kcal/mol):

| radical | anion | electron affinity (kcal/mol) |
| --- | --- | --- |
| CC(C)(C)CC#CCC[O] | CC(C)(C)CC#CCC[O-] | 47.4 |
| CC(C)(C)CC#C[CH]C=O | CC(C)(C)CC#C[CH-]C=O | 47.4 |